**Bonds broken and formed (computed, isolated molecules, 298.15 K, bond dissociation enthalpies in kcal/mol, machine-learned potential, ±0.5 kcal/mol)**

COC(=O)OCBr + hydrogen peroxide, OO -> water, O + O=C(OCO)OCBr: ΔH -69.6 kcal/mol
  broken: H-C in COC(=O)OCBr 100.4, O-O in hydrogen peroxide, OO 50.1
  formed: H-O in water, O 118.6, C-O in O=C(OCO)OCBr 101.5